Conformers, calculated (gas phase, atoms numbered as in the SMILES, hydrogens last, machine-learned potential, ±0.1 kcal/mol)

COC/C=C\[C@H](O)Oc1ccccc1:

conformer: shape, ΔE (kcal/mol)
- 1: C1-O2-C3-C4 68°; O2-C3-C4-C5 37°; C4-C5-C6-O7 25°; C5-C6-O7-H23 -57°; C5-C6-O8-C9 -160°; hydrogen bond O7-H···O2 1.75 Å, 0.00
- 2: C1-O2-C3-C4 167°; O2-C3-C4-C5 -55°; C4-C5-C6-O7 75°; C5-C6-O7-H23 -53°; C5-C6-O8-C9 -165°; hydrogen bond O7-H···O2 1.88 Å, 0.02
- 3: C1-O2-C3-C4 179°; O2-C3-C4-C5 65°; C4-C5-C6-O7 -6°; C5-C6-O7-H23 -44°; C5-C6-O8-C9 -162°; hydrogen bond O7-H···O2 1.84 Å, 0.64
- 4: C1-O2-C3-C4 -68°; O2-C3-C4-C5 -65°; C4-C5-C6-O7 64°; C5-C6-O7-H23 -50°; C5-C6-O8-C9 -164°; hydrogen bond O7-H···O2 1.83 Å, 0.85
- 5: C1-O2-C3-C4 176°; O2-C3-C4-C5 3°; C4-C5-C6-O7 45°; C5-C6-O7-H23 -55°; C5-C6-O8-C9 -160°; hydrogen bond O7-H···O2 1.75 Å, 2.19

O=C(O)CC1=C[C@H]2CC[C@@H]1C2:

- 1: O1-C2-O3-H12 0°; O1-C2-C4-C5 4°; C2-C4-C5-C6 123°, 0.00
- 2: O1-C2-O3-H12 1°; O1-C2-C4-C5 -88°; C2-C4-C5-C6 -114°, 0.38
- 3: O1-C2-O3-H12 -1°; O1-C2-C4-C5 79°; C2-C4-C5-C6 123°, 0.39
- 4: O1-C2-O3-H12 -1°; O1-C2-C4-C5 95°; C2-C4-C5-C6 -112°, 0.49
- 5: O1-C2-O3-H12 0°; O1-C2-C4-C5 -4°; C2-C4-C5-C6 -122°, 0.54

C=C/C(CCCO)=N/C:

- 1: C1-C2-C3-C4 7°; C2-C3-C4-C5 73°; C3-C4-C5-C6 65°; C4-C5-C6-O7 66°; C5-C6-O7-H19 177°, 0.00
- 2: C1-C2-C3-C4 0°; C2-C3-C4-C5 83°; C3-C4-C5-C6 -172°; C4-C5-C6-O7 64°; C5-C6-O7-H19 -180°, 0.09
- 3: C1-C2-C3-C4 -1°; C2-C3-C4-C5 -85°; C3-C4-C5-C6 -178°; C4-C5-C6-O7 63°; C5-C6-O7-H19 -180°, 0.24
- 4: C1-C2-C3-C4 -1°; C2-C3-C4-C5 -84°; C3-C4-C5-C6 -179°; C4-C5-C6-O7 -63°; C5-C6-O7-H19 74°, 0.89
- 5: C1-C2-C3-C4 -1°; C2-C3-C4-C5 -85°; C3-C4-C5-C6 -179°; C4-C5-C6-O7 -180°; C5-C6-O7-H19 -179°, 1.05

C=C/C(CCCO)=N\C:

- 1: C1-C2-C3-C4 -1°; C2-C3-C4-C5 -85°; C3-C4-C5-C6 -51°; C4-C5-C6-O7 -50°; C5-C6-O7-H19 73°; hydrogen bond O7-H···N8 2.09 Å, 0.00
- 2: C1-C2-C3-C4 -5°; C2-C3-C4-C5 -170°; C3-C4-C5-C6 -85°; C4-C5-C6-O7 63°; C5-C6-O7-H19 8°; hydrogen bond O7-H···N8 1.89 Å, 1.09
- 3: C1-C2-C3-C4 5°; C2-C3-C4-C5 -87°; C3-C4-C5-C6 -83°; C4-C5-C6-O7 66°; C5-C6-O7-H19 -57°; hydrogen bond O7-H···N8 2.01 Å, 1.47
- 4: C1-C2-C3-C4 0°; C2-C3-C4-C5 177°; C3-C4-C5-C6 -76°; C4-C5-C6-O7 180°; C5-C6-O7-H19 -65°, 3.38

NCCOCCCl:

- 1: H8-N1-C2-C3 62°; N1-C2-C3-O4 -65°; C2-C3-O4-C5 177°; C3-O4-C5-C6 179°; O4-C5-C6-Cl7 -179°, 0.00
- 2: H8-N1-C2-C3 177°; N1-C2-C3-O4 -65°; C2-C3-O4-C5 174°; C3-O4-C5-C6 -177°; O4-C5-C6-Cl7 68°, 0.28
- 3: H8-N1-C2-C3 -55°; N1-C2-C3-O4 61°; C2-C3-O4-C5 -178°; C3-O4-C5-C6 178°; O4-C5-C6-Cl7 180°, 0.28
- 4: H8-N1-C2-C3 -54°; N1-C2-C3-O4 61°; C2-C3-O4-C5 -178°; C3-O4-C5-C6 -177°; O4-C5-C6-Cl7 69°, 0.83
- 5: H8-N1-C2-C3 -179°; N1-C2-C3-O4 64°; C2-C3-O4-C5 -173°; C3-O4-C5-C6 -81°; O4-C5-C6-Cl7 -177°, 0.93

C[C@H](CC=O)C[Si](C)(C)C:

- 1: C1-C2-C3-C4 167°; C2-C3-C4-O5 -6°; C1-C2-C6-Si7 -86°; C2-C6-Si7-C8 179°, 0.00
- 2: C1-C2-C3-C4 68°; C2-C3-C4-O5 7°; C1-C2-C6-Si7 -62°; C2-C6-Si7-C8 83°, 0.15
- 3: C1-C2-C3-C4 60°; C2-C3-C4-O5 -128°; C1-C2-C6-Si7 -174°; C2-C6-Si7-C8 157°, 0.71
- 4: C1-C2-C3-C4 -68°; C2-C3-C4-O5 3°; C1-C2-C6-Si7 -178°; C2-C6-Si7-C8 -79°, 0.92
- 5: C1-C2-C3-C4 173°; C2-C3-C4-O5 -10°; C1-C2-C6-Si7 76°; C2-C6-Si7-C8 -168°, 1.01